# Calculated bonds broken and formed (isolated molecules, 298.15 K, bond dissociation enthalpies in kcal/mol, ±0.5 kcal/mol)

CCC1=CCCC1 + methane (C) → CCCC1=CCCC1 + hydrogen ([H][H])
Broken: C-H in CCC1=CCCC1 101.9, C-H in methane (C) 104.7
Formed: C-C in CCCC1=CCCC1 90.0, H-H in hydrogen ([H][H]) 104.1
ΔH = 206.6 - 194.1 = 12.5 kcal/mol